Calculated deprotonation enthalpies of C=C(C)CC(=O)CC(O)OC (isolated molecules, 298.15 K, ±0.5 kcal/mol)

ion formed: atom; deprotonation enthalpy (kcal/mol)
C=C(C)[CH-]C(=O)CC(O)OC: C; 343.6
C=C(C)CC(=O)[CH-]C(O)OC: C; 350.3
C=C(C)CC(=O)CC([O-])OC: O; 355.6